**Calculated bonds broken and formed (isolated molecules, 298.15 K, bond dissociation enthalpies in kJ/mol, ±3 kJ/mol)**

COC(CC(C)=O)(OC)c1ccc(C)cc1 + hydrogen chloride, Cl -> COC(CC(C)=O)(OC)c1ccc(CCl)cc1 + hydrogen, [H][H]
Broken: C-H in COC(CC(C)=O)(OC)c1ccc(C)cc1 374.2, Cl-H in hydrogen chloride, Cl 431.1
Formed: C-Cl in COC(CC(C)=O)(OC)c1ccc(CCl)cc1 296.6, H-H in hydrogen, [H][H] 435.4
ΔH = 805.3 - 732.0 = 73.3 kJ/mol

CC(C)(C)CSCN + hydrogen chloride, Cl -> CC(C)(C)C(Cl)SCN + hydrogen, [H][H]
Broken: C-H in CC(C)(C)CSCN 387.9, Cl-H in hydrogen chloride, Cl 431.1
Formed: C-Cl in CC(C)(C)C(Cl)SCN 322.7, H-H in hydrogen, [H][H] 435.4
ΔH = 819.0 - 758.1 = 60.9 kJ/mol

O=[N+]([O-])c1ccc(Cc2ccccc2)[nH]1 + methane, C -> toluene, Cc1ccccc1 + Cc1ccc([N+](=O)[O-])[nH]1
Broken: C-C in O=[N+]([O-])c1ccc(Cc2ccccc2)[nH]1 369.1, C-H in methane, C 438.0
Formed: C-C in toluene, Cc1ccccc1 431.1, C-H in Cc1ccc([N+](=O)[O-])[nH]1 363.9
ΔH = 807.1 - 795.0 = 12.1 kJ/mol